Computed enthalpies of homolysis of CC1C(Cl)CNC1Cl (isolated molecules, 298.15 K, ±1.9 kJ/mol):

bond	radicals formed	enthalpy of homolysis (kJ/mol)
C-C	[CH3] (methyl radical) + ClC1[CH]C(Cl)NC1	367.3
C-Cl	CC1[CH]CNC1Cl + [Cl] (chlorine atom)	346.8
C-Cl	CC1[CH]NCC1Cl + [Cl] (chlorine atom)	343.0
C-H	[CH2]C1C(Cl)CNC1Cl + [H] (hydrogen atom)	428.1
C-H	C[C]1C(Cl)CNC1Cl + [H] (hydrogen atom)	386.9
C-H	CC1[C](Cl)CNC1Cl + [H] (hydrogen atom)	402.2
C-H	CC1C(Cl)[CH]NC1Cl + [H] (hydrogen atom)	381.2
N-H	CC1C(Cl)C[N]C1Cl + [H] (hydrogen atom)	410.2
C-H	CC1[C](Cl)NCC1Cl + [H] (hydrogen atom)	394.5